Enthalpies of isomers (calculated, gas phase, 298.15 K):

C11H16O2 (±0.2 kcal/mol):

{"isomer": "C=CC/C=C/CO[C@@H](C=C)[C@@H]1CO1", "enthalpy_above_the_lowest_of_these_kcal_per_mol": 0.1}
{"isomer": "C=CC/C=C\\CO[C@@H](C=C)[C@@H]1CO1", "enthalpy_above_the_lowest_of_these_kcal_per_mol": 0.2}
{"isomer": "C=CC/C=C\\CO[C@@H](C=C)[C@H]1CO1", "enthalpy_above_the_lowest_of_these_kcal_per_mol": 0.4}
{"isomer": "C=CC/C=C/CO[C@@H](C=C)[C@H]1CO1", "enthalpy_above_the_lowest_of_these_kcal_per_mol": 0.0}

C4H5FO3 (±0.18 kcal/mol):

{"isomer": "O=C1O[C@@H](F)C[C@@H]1O", "enthalpy_above_the_lowest_of_these_kcal_per_mol": 0.0}
{"isomer": "O=C1O[C@@H](F)C[C@H]1O", "enthalpy_above_the_lowest_of_these_kcal_per_mol": 2.1}

C12H14N2OS (±0.3 kcal/mol):

{"isomer": "C=C[C@@H]1COC[C@@H](C#N)[C@H]1Cc1ccsn1", "enthalpy_above_the_lowest_of_these_kcal_per_mol": 0.1}
{"isomer": "C=C[C@@H]1COC[C@H](C#N)[C@H]1Cc1ccsn1", "enthalpy_above_the_lowest_of_these_kcal_per_mol": 0.0}
{"isomer": "C=C[C@@H]1COC[C@@H](C#N)[C@@H]1Cc1ccsn1", "enthalpy_above_the_lowest_of_these_kcal_per_mol": 1.3}
{"isomer": "C=C[C@@H]1COC[C@H](C#N)[C@@H]1Cc1ccsn1", "enthalpy_above_the_lowest_of_these_kcal_per_mol": 4.4}

C7H7NO2S (±0.5 kcal/mol):

{"isomer": "O=Cc1cccc(S)c1NO", "enthalpy_above_the_lowest_of_these_kcal_per_mol": 40.7}
{"isomer": "CC(=O)Oc1ccncc1S", "enthalpy_above_the_lowest_of_these_kcal_per_mol": 0.0}

C12H18N6O4S (±0.3 kcal/mol):

{"isomer": "CN[C@@H]1SC[C@H](CC(N)=O)[C@]1(C(=O)Nc1nnc[nH]1)C(=O)OC", "enthalpy_above_the_lowest_of_these_kcal_per_mol": 0.0}
{"isomer": "CN[C@@H]1SC[C@H](CC(N)=O)[C@@]1(C(=O)Nc1nnc[nH]1)C(=O)OC", "enthalpy_above_the_lowest_of_these_kcal_per_mol": 1.8}
{"isomer": "CN[C@@H]1SC[C@@H](CC(N)=O)[C@]1(C(=O)Nc1nnc[nH]1)C(=O)OC", "enthalpy_above_the_lowest_of_these_kcal_per_mol": 1.3}
{"isomer": "CN[C@@H]1SC[C@@H](CC(N)=O)[C@@]1(C(=O)Nc1nnc[nH]1)C(=O)OC", "enthalpy_above_the_lowest_of_these_kcal_per_mol": 0.6}

C5H9F2NO2 (±0.5 kcal/mol):

{"isomer": "N[C@@H](CC(=O)O)CC(F)F", "enthalpy_above_the_lowest_of_these_kcal_per_mol": 0.0}
{"isomer": "OCC/C(CC(F)F)=N/O", "enthalpy_above_the_lowest_of_these_kcal_per_mol": 51.8}
{"isomer": "COCC[C@@H](N=O)C(F)F", "enthalpy_above_the_lowest_of_these_kcal_per_mol": 84.6}
{"isomer": "COC(=O)[C@@H](N)CC(F)F", "enthalpy_above_the_lowest_of_these_kcal_per_mol": 11.2}